Proton affinities, computed (gas phase, 298.15 K, machine-learned potential, ±2 kJ/mol)

**N#Cc1ccc(CPCc2ccccc2)cc1**

| ion formed | atom | proton affinity (kJ/mol) |
| --- | --- | --- |
| N#Cc1ccc(C[PH2+]Cc2ccccc2)cc1 | P | 906 |
| [NH+]#Cc1ccc(CPCc2ccccc2)cc1 | N | 838 |

**N#Cc1ccc(CPCl)cc1**

| ion formed | atom | proton affinity (kJ/mol) |
| --- | --- | --- |
| N#Cc1ccc(C[PH2+]Cl)cc1 | P | 827 |
| [NH+]#Cc1ccc(CPCl)cc1 | N | 822 |